Computed reaction enthalpies from bond strengths (isolated molecules, 298.15 K, bond dissociation enthalpies in kJ/mol, from a machine-learned potential, ±2 kJ/mol)

CC(C)(C)c1ccc(-c2ccc(Cl)cc2)[nH]1 + CCl -> C + CC(C)(CCl)c1ccc(-c2ccc(Cl)cc2)[nH]1; broken H-C in CC(C)(C)c1ccc(-c2ccc(Cl)cc2)[nH]1 426, C-Cl in CCl 350; formed H-C in C 438, C-Cl in CC(C)(CCl)c1ccc(-c2ccc(Cl)cc2)[nH]1 360; ΔH 776 - 798 = -22 kJ/mol

CSc1cc(C(C)(C)C)on1 + [H][H] -> CC(C)C + CSc1ccon1; broken C-C in CSc1cc(C(C)(C)C)on1 457, H-H in [H][H] 435; formed C-H in CC(C)C 405, C-H in CSc1ccon1 495; ΔH 892 - 900 = -8 kJ/mol